Computed conformers (gas phase, atoms numbered as in the SMILES, hydrogens last, from a machine-learned potential, ±0.1 kcal/mol):

CC#CC(=C=O)CC(N)=O:

conformer: shape | ΔE (kcal/mol)
1: C3-C4-C7-C8 70°; C4-C7-C8-N9 -17°; C7-C8-N9-H16 -174° | 0.00
2: C3-C4-C7-C8 -71°; C4-C7-C8-N9 16°; C7-C8-N9-H16 175° | 0.01

CN(c1sccc1C#N)[C@@]1(CN[C@@H]2OCCCS2)CCC[C@H]1Cl:

1: C1-N2-C3-S4 122°; C1-N2-C10-C11 54°; N2-C10-C11-N12 74°; C10-C11-N12-C13 -91°; C11-N12-C13-O14 -63°; N12 on C13 equatorial | 0.00
2: C1-N2-C3-S4 143°; C1-N2-C10-C11 69°; N2-C10-C11-N12 123°; C10-C11-N12-C13 -92°; C11-N12-C13-O14 -66°; N12 on C13 equatorial | 1.88
3: C1-N2-C3-S4 41°; C1-N2-C10-C11 92°; N2-C10-C11-N12 -48°; C10-C11-N12-C13 -90°; C11-N12-C13-O14 74°; N12 on C13 equatorial | 1.90
4: C1-N2-C3-S4 -120°; C1-N2-C10-C11 54°; N2-C10-C11-N12 56°; C10-C11-N12-C13 -173°; C11-N12-C13-O14 55°; N12 on C13 equatorial | 4.04
5: C1-N2-C3-S4 -82°; C1-N2-C10-C11 39°; N2-C10-C11-N12 61°; C10-C11-N12-C13 164°; C11-N12-C13-O14 -174°; N12 on C13 equatorial | 4.40

CN(c1sccc1C#N)[C@@]1(CN[C@H]2OCCCS2)CCC[C@@H]1Cl:

1: C1-N2-C3-S4 118°; C1-N2-C10-C11 -79°; N2-C10-C11-N12 -70°; C10-C11-N12-C13 158°; C11-N12-C13-O14 61°; N12 on C13 equatorial | 0.00
2: C1-N2-C3-S4 -116°; C1-N2-C10-C11 86°; N2-C10-C11-N12 -65°; C10-C11-N12-C13 166°; C11-N12-C13-O14 169°; N12 on C13 axial | 2.25
3: C1-N2-C3-S4 113°; C1-N2-C10-C11 67°; N2-C10-C11-N12 -58°; C10-C11-N12-C13 -79°; C11-N12-C13-O14 85°; N12 on C13 equatorial | 2.81
4: C1-N2-C3-S4 110°; C1-N2-C10-C11 -160°; N2-C10-C11-N12 -77°; C10-C11-N12-C13 164°; C11-N12-C13-O14 65°; N12 on C13 equatorial | 3.46
5: C1-N2-C3-S4 131°; C1-N2-C10-C11 -145°; N2-C10-C11-N12 60°; C10-C11-N12-C13 172°; C11-N12-C13-O14 -66°; N12 on C13 equatorial | 3.97

C[S@@](=O)C(=O)[C@H]1CO1:

1: C1-S2-C4-O5 55°; S2-C4-C6-C7 138° | 0.00
2: C1-S2-C4-O5 90°; S2-C4-C6-C7 -30° | 0.19

CC(=O)OC(=O)/C=C\[C@@H](O)CC(=O)O:

1: C1-C2-O4-C5 40°; C2-O4-C5-O6 10°; O4-C5-C7-C8 -171°; C7-C8-C9-O10 159°; C8-C9-O10-H21 -177°; hydrogen bond O10-H···O13 2.09 Å | 0.00
2: C1-C2-O4-C5 174°; C2-O4-C5-O6 125°; O4-C5-C7-C8 -164°; C7-C8-C9-O10 158°; C8-C9-O10-H21 -176°; hydrogen bond O10-H···O13 2.09 Å | 0.11
3: C1-C2-O4-C5 -153°; C2-O4-C5-O6 30°; O4-C5-C7-C8 -173°; C7-C8-C9-O10 156°; C8-C9-O10-H21 67°; hydrogen bond O10-H···O13 2.09 Å | 0.27
4: C1-C2-O4-C5 43°; C2-O4-C5-O6 9°; O4-C5-C7-C8 -168°; C7-C8-C9-O10 153°; C8-C9-O10-H21 67°; hydrogen bond O10-H···O13 2.09 Å | 0.68
5: C1-C2-O4-C5 -19°; C2-O4-C5-O6 -9°; O4-C5-C7-C8 14°; C7-C8-C9-O10 155°; C8-C9-O10-H21 -177°; hydrogen bond O10-H···O13 2.07 Å | 1.49

C[Si](C)(C)C(=C=O)Cc1ccccc1:

1: C1-Si2-C5-C6 108°; Si2-C5-C8-C9 58°; C5-C8-C9-C10 62° | 0.00
2: C1-Si2-C5-C6 123°; Si2-C5-C8-C9 -126°; C5-C8-C9-C10 -98° | 1.65